Conformers, computed (gas phase, atoms numbered as in the SMILES, hydrogens last, ±0.1 kcal/mol)

**CN(C1CCC1)[C@H](C(=O)Nc1cncnc1)C(=O)S(N)(=O)=O**

conformer: shape, relative energy (kcal/mol)
- 1: C1-N2-C3-C4 -171°; C1-N2-C7-C8 83°; N2-C7-C8-O9 -172°; C7-C8-N10-C11 178°; C8-N10-C11-C12 -172°; hydrogen bond N10-H···N2 2.10 Å; hydrogen bond N20-H···O9 2.07 Å, 0.00
- 2: C1-N2-C3-C4 79°; C1-N2-C7-C8 -161°; N2-C7-C8-O9 -147°; C7-C8-N10-C11 -177°; C8-N10-C11-C12 169°; hydrogen bond N10-H···N2 2.16 Å; hydrogen bond N20-H···O9 2.12 Å, 1.20
- 3: C1-N2-C3-C4 -175°; C1-N2-C7-C8 74°; N2-C7-C8-O9 -154°; C7-C8-N10-C11 178°; C8-N10-C11-C12 -2°; hydrogen bond N10-H···N2 2.12 Å; hydrogen bond N20-H···O9 2.20 Å, 2.97
- 4: C1-N2-C3-C4 -170°; C1-N2-C7-C8 67°; N2-C7-C8-O9 -149°; C7-C8-N10-C11 -180°; C8-N10-C11-C12 -5°; hydrogen bond N10-H···N2 2.18 Å, 3.81
- 5: C1-N2-C3-C4 -171°; C1-N2-C7-C8 80°; N2-C7-C8-O9 -165°; C7-C8-N10-C11 178°; C8-N10-C11-C12 176°; hydrogen bond N10-H···N2 2.12 Å, 5.43

**CN([C@H]1CC[C@H]1NC(=O)c1nnno1)[C@@H]1C[C@H]2CCN[C@H]21**

- 1: C1-N2-C3-C4 -174°; C5-C6-N7-C8 -79°; C6-N7-C8-O9 1°; N7-C8-C10-N11 1°; C1-N2-C15-C16 168°, 0.00
- 2: C1-N2-C3-C4 168°; C5-C6-N7-C8 -126°; C6-N7-C8-O9 -4°; N7-C8-C10-N11 -30°; C1-N2-C15-C16 -67°; hydrogen bond N7-H···N20 2.04 Å, 1.44
- 3: C1-N2-C3-C4 51°; C5-C6-N7-C8 -79°; C6-N7-C8-O9 2°; N7-C8-C10-N11 -178°; C1-N2-C15-C16 -66°; hydrogen bond N7-H···N2 2.25 Å, 1.60
- 4: C1-N2-C3-C4 50°; C5-C6-N7-C8 -79°; C6-N7-C8-O9 2°; N7-C8-C10-N11 2°; C1-N2-C15-C16 179°; hydrogen bond N7-H···N2 2.24 Å, 1.85
- 5: C1-N2-C3-C4 21°; C5-C6-N7-C8 -121°; C6-N7-C8-O9 9°; N7-C8-C10-N11 8°; C1-N2-C15-C16 -71°, 2.47